Computed reaction thermochemistry (isolated molecules, 298.15 K, from a machine-learned potential, ±3 kJ/mol)

| reaction | heat of reaction (kJ/mol) | ΔG (kJ/mol) | log10 K |
| --- | --- | --- | --- |
| NCCNC(=O)C(Cl)CN + hydrogen chloride, Cl → NCCNC(=O)CCN + chlorine, ClCl | 119 | 115 | -20.1 |
| CCNC(=O)CCN + methylamine, CN → NCCNC(=O)CCN + methane, C | -22 | -13 | 2.3 |
| NCCNC(=O)CC(N)Cl + hydrogen chloride, Cl → NCCNC(=O)CCN + chlorine, ClCl | 153 | 149 | -26.2 |
| CCCN + NCCNC=O → NCCNC(=O)CCN + methane, C | -42 | -31 | 5.4 |